Computed reaction energies (isolated molecules, 298.15 K, from a machine-learned potential, ±0.02 eV):

reaction: type; reaction enthalpy (eV)
CC(=O)OCC#N + C (methane) -> CC (ethane) + N#CCOC=O: exchange of groups with methane; 0.467
CC(=O)OCC#N + O (water) -> CC(=O)O (acetic acid) + N#CCO: hydrolysis of the C(=O)-O bond; 0.098